Enthalpies of isomers (computed, gas phase, 298.15 K)

**C7H14O2Si (±0.8 kJ/mol)**

isomer	enthalpy above the lowest of these (kJ/mol)
C[Si](C)(C)/C=C\[C@H](O)C=O	8
C[Si](C)(C)/C=C/[C@H](O)C=O	0

**C7H12O2SSi (±2 kJ/mol)**

isomer	enthalpy above the lowest of these (kJ/mol)
CS(=O)(=O)[C@@H]1C=C[C@H]([SiH3])C=C1	187
CO[C@](O)([SiH3])Cc1cccs1	163
OCCCO[SiH2]c1cccs1	0

**C13H12ClF (±1 kJ/mol)**

isomer	enthalpy above the lowest of these (kJ/mol)
Fc1ccc([C@@H]2C=C[C@@H](CCl)C=C2)cc1	1
Fc1ccc([C@@H]2C=C[C@H](CCl)C=C2)cc1	0

**C12H15NO (±1 kJ/mol)**

isomer	enthalpy above the lowest of these (kJ/mol)
CC(=O)[C@H]1CC[C@H]1c1ccc(N)cc1	2
CC(=O)[C@H]1CC[C@@H]1c1ccc(N)cc1	0

**C8H11F3O (±0.9 kJ/mol)**

isomer	enthalpy above the lowest of these (kJ/mol)
CC[C@H]1CC[C@@H](C(F)(F)F)C1=O	4
CC[C@H]1CC[C@H](C(F)(F)F)C1=O	0

**C9H9F2N (±0.9 kJ/mol)**

isomer	enthalpy above the lowest of these (kJ/mol)
FC(F)[N@]1C[C@@H]1c1ccccc1	14
FC(F)[N@]1C[C@H]1c1ccccc1	0

**C8H10O5 (±1 kJ/mol)**

isomer	enthalpy above the lowest of these (kJ/mol)
COC(=O)/C=C\C(=O)CCC(=O)O	11
COC(=O)/C=C/C(=O)CCC(=O)O	0

**C9H14O (±0.8 kJ/mol)**

isomer	enthalpy above the lowest of these (kJ/mol)
C=C[C@H]1CCCC[C@H]1C=O	5
C=C[C@H]1CCCC[C@@H]1C=O	0